Geometry, calculated (isolated molecules, Å, at the energy minimum)

19
C5H12P2
C 0.5461 -0.5972 0.4821
P 0.3443 0.6569 1.8311
H 1.3476 -1.9573 -1.9387
H 1.3107 1.8507 -1.1896
H -3.1959 0.8105 3.0925
H 1.6061 -0.8587 0.4130
C 0.3062 -1.6671 -2.0894
H 1.1183 1.1787 -2.8043
H -2.0207 0.8974 0.9498
H 2.2401 0.4120 -1.6613
H -1.5814 0.6279 3.9755
C -2.1176 0.7386 3.0416
H 0.1311 -1.5181 -3.1546
H 0.0165 -1.4907 0.8219
H 0.5868 1.8070 1.0407
P -0.1099 -0.1274 -1.1759
C -1.4678 0.7907 1.8765
C 1.2800 0.9224 -1.7577
H -0.3406 -2.4765 -1.7530
SMILES: C=C[P@@H]CP(C)C

12
C3H7PS
P -0.2470 1.1335 0.5928
H -1.2638 -0.3282 -1.2143
C 1.3557 1.0063 -0.3306
H 1.2177 0.9332 -1.4074
H -0.8142 2.1159 -0.2565
C -1.5132 -1.3095 0.6206
S 2.3635 -0.3704 0.2728
C -1.1044 -0.2915 -0.1411
H -1.3643 -1.2970 1.6926
H 1.9371 1.9031 -0.1182
H 1.4384 -1.3213 0.0938
H -2.0054 -2.1741 0.1956
SMILES: C=C[P@@H]CS